Distorted molecules: calculated positions (Å), displacements from the relaxed shape (Å), forces (eV/Å, ±0.009) and work on the way back, half of force times distance (eV); atoms in the order of the SMILES, hydrogens last

COCCCCC(=O)O:

atom x y z dx dy dz Fx Fy Fz work
C1 2.23 2.19 1.79 -0.01 -0.02 0.02 -0.36 -0.29 -1.36 0.01
O2 1.06 1.45 1.40 -0.02 -0.04 -0.01 1.14 0.52 0.93 0.03
C3 1.02 1.32 0.02 0.05 -0.03 0.01 -4.72 2.70 -0.30 0.16
C4 -0.23 0.51 -0.31 0.04 -0.05 0.00 -0.72 1.72 -1.23 0.06
C5 -0.19 -0.88 0.25 0.04 -0.03 -0.01 -2.73 0.83 -0.82 0.06
C6 -1.41 -1.69 -0.09 0.06 -0.03 -0.02 -3.70 2.65 0.77 0.16
C7 -1.62 -2.02 -1.54 -0.03 -0.01 -0.02 3.07 0.90 3.38 0.08
O8 -0.65 -1.91 -2.23 0.07 -0.02 0.12 0.66 -0.15 -2.73 0.14
O9 -2.76 -2.51 -1.81 0.04 0.02 0.01 -2.64 -1.55 -3.10 0.08
H10 2.26 2.25 2.84 0.00 -0.02 -0.01 -0.03 -0.09 1.03 0.00
H11 2.15 3.22 1.39 -0.08 0.01 0.05 0.28 -0.56 0.02 0.01
H12 3.12 1.65 1.41 -0.02 -0.04 -0.01 -0.33 0.59 0.18 0.01
H13 0.88 2.36 -0.48 -0.05 0.02 -0.02 0.66 -1.64 0.69 0.04
H14 1.77 0.78 -0.38 -0.09 -0.06 0.00 3.44 -1.44 -1.19 0.11
H15 -1.12 1.10 0.04 0.02 0.01 -0.05 0.52 -0.67 0.15 0.00
H16 -0.36 0.52 -1.42 0.02 0.01 -0.02 0.32 -0.30 0.77 0.01
H17 0.59 -1.40 -0.14 -0.06 -0.03 -0.01 2.77 -1.32 -0.83 0.06
H18 -0.15 -0.79 1.29 -0.04 0.01 -0.05 0.40 -0.13 1.85 0.05
H19 -2.37 -1.09 0.26 0.01 0.03 0.04 1.69 -0.95 -0.66 0.02
H20 -1.53 -2.56 0.48 -0.04 0.04 0.00 0.23 -1.37 0.66 0.03
H21 -2.77 -2.79 -2.78 0.01 -0.04 -0.02 0.05 0.55 1.81 0.03

Sum of the work: 1.16 eV. Energy above the relaxed shape: 1.19 eV

COC[C@H]1C(=O)N[C@@H]1B(O)O:

atom x y z dx dy dz Fx Fy Fz work
C1 0.74 -2.29 1.86 0.06 0.00 -0.07 -6.56 -3.18 1.29 0.24
O2 0.15 -1.15 1.40 -0.06 -0.03 0.11 3.19 2.97 -2.69 0.29
C3 1.22 -0.65 0.53 0.01 -0.13 0.04 -1.79 -0.62 -3.30 0.03
C4 0.74 0.63 -0.05 0.15 -0.09 0.03 -3.26 0.59 -0.04 0.27
C5 1.34 1.35 -1.16 0.10 -0.02 0.16 6.01 5.22 -7.63 0.36
O6 2.48 1.97 -1.59 0.14 0.23 0.02 -5.78 -3.70 3.48 0.80
N7 0.16 1.38 -2.03 0.11 0.04 -0.02 1.15 -2.71 6.45 0.06
C8 -0.44 0.40 -1.03 0.20 -0.09 -0.02 -3.05 5.92 1.64 0.59
B9 -1.97 0.91 -0.50 0.04 -0.04 -0.11 4.15 -4.26 4.28 0.07
O10 -2.43 0.27 0.74 0.08 -0.02 0.06 -6.12 11.58 -8.05 0.60
O11 -2.65 1.86 -0.98 0.07 -0.16 -0.12 -0.94 7.72 -3.82 0.42
H12 1.46 -2.23 2.59 -0.06 -0.17 -0.01 2.21 0.59 1.44 0.12
H13 -0.27 -2.63 2.39 -0.13 0.06 -0.13 2.36 -0.85 -0.25 0.16
H14 0.91 -2.97 1.05 -0.09 0.06 -0.15 0.65 -0.50 -0.18 0.03
H15 2.06 -0.29 1.02 -0.03 0.00 -0.07 2.07 -0.98 1.49 0.08
H16 1.41 -1.45 -0.46 -0.10 -0.24 -0.15 -0.21 2.12 3.17 0.48
H17 0.41 1.37 0.73 0.00 -0.08 0.03 0.63 -0.80 -0.39 -0.03
H18 -0.18 1.35 -2.93 -0.13 0.02 0.09 0.43 0.35 -2.81 0.15
H19 -0.69 -0.55 -1.21 -0.03 0.01 0.10 0.33 -4.28 -1.74 0.11
H20 -2.07 -0.36 1.09 -0.19 0.01 0.09 6.34 -10.04 5.10 0.42
H21 -2.18 2.81 -1.53 0.07 0.36 0.05 -1.81 -5.15 2.55 0.93

Sum of the work: 6.20 eV. Energy above the relaxed shape: 6.36 eV

CC(=O)N/C=C/OC(F)(F)F:

atom x y z dx dy dz Fx Fy Fz work
C1 2.19 -1.21 2.22 0.03 -0.03 0.01 -1.04 0.81 0.90 0.02
C2 1.14 -0.84 1.21 0.09 -0.04 -0.04 -3.20 -0.61 2.03 0.17
O3 -0.01 -1.29 1.32 0.03 0.03 0.05 1.44 -0.07 -0.70 0.00
N4 1.37 0.21 0.41 0.00 0.00 0.03 0.51 -0.96 0.23 0.00
C5 0.55 0.70 -0.54 0.04 -0.07 0.02 -5.05 1.68 -2.86 0.19
C6 -0.82 0.47 -0.82 -0.07 0.05 -0.02 4.49 -2.48 3.77 0.26
O7 -1.44 1.11 -1.79 -0.03 -0.03 0.01 0.04 1.57 -2.22 0.04
C8 -2.70 0.78 -2.06 -0.02 0.00 -0.04 -0.85 -1.74 2.06 0.03
F9 -3.19 1.54 -2.96 -0.04 0.01 0.03 -0.12 0.55 -1.32 0.01
F10 -3.45 0.97 -0.93 0.00 0.02 0.01 0.14 -0.51 -0.55 0.01
F11 -2.83 -0.54 -2.42 -0.03 -0.04 -0.05 0.11 1.58 0.30 0.04
H12 3.16 -1.13 1.82 0.01 -0.08 0.05 1.56 0.32 -0.35 0.01
H13 2.05 -0.54 3.11 -0.04 0.02 0.01 0.30 -0.54 -1.00 0.02
H14 2.05 -2.21 2.56 0.03 0.00 0.06 -0.25 -0.56 0.03 0.00
H15 2.27 0.59 0.51 -0.03 0.00 0.09 1.33 0.81 -0.30 0.03
H16 0.89 1.54 -1.15 -0.06 -0.03 -0.01 0.70 -0.24 0.28 0.02
H17 -1.33 -0.33 -0.28 -0.03 0.02 0.01 -0.11 0.41 -0.29 0.00

Sum of the work: 0.85 eV. Energy above the relaxed shape: 0.87 eV

C=C/C=C\[C@H](C=O)CCO:

atom x y z dx dy dz Fx Fy Fz work
C1 -0.73 -2.81 -2.77 0.07 -0.09 -0.11 -4.03 2.36 9.33 0.76
C2 -0.74 -1.76 -1.49 -0.16 -0.02 0.29 15.48 -1.55 -24.77 4.81
C3 0.43 -0.55 -2.03 -0.02 0.18 -0.05 -4.34 -3.97 3.40 0.40
C4 0.64 0.39 -1.14 -0.09 0.09 0.02 3.69 0.01 0.07 0.16
C5 0.11 0.70 0.19 0.08 0.06 0.06 -9.38 -5.89 -10.61 0.87
C6 -0.52 1.85 -0.22 0.20 -0.08 -0.11 -8.25 -0.11 -2.31 0.69
O7 -0.42 2.80 0.42 0.00 -0.20 0.05 0.78 6.01 1.91 0.55
C8 0.82 0.80 1.22 -0.19 0.06 -0.07 14.55 -0.59 11.75 1.81
C9 0.34 0.98 2.72 0.01 0.09 0.09 1.32 -8.34 -2.39 0.48
O10 -0.43 -0.31 2.96 0.09 -0.07 0.15 5.75 0.94 -4.71 0.13
H11 -0.25 -2.77 -3.73 -0.03 0.02 -0.16 0.03 0.06 0.28 0.02
H12 -1.56 -3.48 -2.22 0.01 -0.01 0.27 1.95 0.26 -2.88 0.38
H13 -1.22 -1.70 -0.81 -0.04 0.00 0.07 -10.80 0.70 15.07 -0.74
H14 1.08 -0.84 -2.81 0.04 -0.01 0.07 0.09 0.05 -0.84 0.03
H15 1.52 0.95 -1.27 -0.01 -0.02 0.17 1.09 1.08 -0.66 0.07
H16 -0.71 -0.11 0.25 0.01 0.01 -0.10 0.64 1.16 0.59 0.02
H17 -1.72 1.75 -0.98 -0.16 -0.10 -0.16 3.48 0.00 1.15 0.37
H18 1.68 1.62 1.14 0.00 0.03 0.01 -1.84 -1.10 -0.21 0.02
H19 1.66 -0.18 1.10 0.04 -0.01 -0.21 -2.33 2.19 1.13 0.18
H20 -0.15 1.80 2.75 0.10 -0.02 0.09 -4.04 5.30 0.57 0.23
H21 1.05 0.92 3.51 -0.04 -0.01 0.09 1.33 0.38 -0.10 0.03
H22 -1.12 -0.26 3.49 -0.15 -0.11 -0.17 -5.18 1.06 4.21 0.03

Sum of the work: 11.30 eV. Energy above the relaxed shape: 11.62 eV

C[S@](=O)c1ccnc(C(C)(C)C)n1:

atom x y z dx dy dz Fx Fy Fz work
C1 3.53 -0.23 0.69 0.00 0.00 0.00 0.02 -0.01 -0.01 0.00
S2 2.94 -1.79 0.02 0.00 0.00 0.00 -0.01 0.01 -0.01 0.00
O3 3.82 -2.15 -1.12 0.00 0.00 0.00 0.00 0.00 0.01 0.00
C4 1.45 -1.08 -0.71 0.00 0.00 0.00 0.05 -0.05 -0.08 0.00
C5 1.27 -1.16 -2.08 0.00 0.00 0.00 -0.02 0.03 0.06 0.00
C6 0.08 -0.62 -2.55 0.00 0.00 0.00 0.04 -0.02 -0.06 0.00
N7 -0.83 -0.08 -1.74 0.00 0.00 0.00 -0.08 0.06 0.22 0.00
C8 -0.56 -0.07 -0.43 0.00 0.00 0.00 -1.05 0.61 0.99 0.00
C9 -1.67 0.60 0.62 -0.10 0.06 0.09 4.17 -2.49 -3.68 0.45
C10 -0.88 1.66 1.31 0.00 0.00 0.00 -0.48 0.80 0.91 0.00
C11 -2.78 1.09 -0.22 0.00 0.00 0.00 -1.25 0.69 0.32 0.00
C12 -2.02 -0.56 1.50 0.00 0.00 0.00 -0.85 0.08 0.96 0.00
N13 0.56 -0.56 0.12 0.00 0.00 0.00 -0.24 0.13 0.07 0.00
H14 2.77 0.17 1.36 0.00 0.00 0.00 0.00 0.00 0.01 0.00
H15 3.72 0.45 -0.14 0.00 0.00 0.00 0.00 0.00 0.00 0.00
H16 4.45 -0.44 1.23 0.00 0.00 0.00 -0.01 0.00 0.00 0.00
H17 2.03 -1.60 -2.72 0.00 0.00 0.00 0.02 -0.01 -0.02 0.00
H18 -0.16 -0.62 -3.60 0.00 0.00 0.00 0.00 0.00 -0.01 0.00
H19 -0.03 1.28 1.86 0.00 0.00 0.00 -0.10 -0.14 -0.07 0.00
H20 -1.59 2.10 2.01 0.00 0.00 0.00 0.22 0.42 0.31 0.00
H21 -0.54 2.45 0.64 0.00 0.00 0.00 -0.10 -0.10 -0.08 0.00
H22 -2.48 1.87 -0.92 0.00 0.00 0.00 0.12 -0.05 0.11 0.00
H23 -3.47 1.52 0.50 0.00 0.00 0.00 -0.46 0.21 -0.25 0.00
H24 -3.29 0.31 -0.78 0.00 0.00 0.00 0.12 -0.06 0.11 0.00
H25 -2.72 -0.13 2.22 0.00 0.00 0.00 -0.18 -0.38 0.38 0.00
H26 -1.17 -0.97 2.04 0.00 0.00 0.00 0.04 0.16 -0.11 0.00
H27 -2.52 -1.37 0.97 0.00 0.00 0.00 0.03 0.12 -0.09 0.00

Sum of the work: 0.45 eV. Energy above the relaxed shape: 0.50 eV